# Calculated enthalpies of isomers (isolated molecules, 298.15 K)

## C8H8F3N3O4 (±1.2 kJ/mol)

| isomer | ΔH relative to the lowest isomer listed (kJ/mol) |
| --- | --- |
| COC(=O)c1nnoc1[C@@H](N)/C=C/OC(F)(F)F | 0.3 |
| COC(=O)c1nnoc1[C@@H](N)/C=C\OC(F)(F)F | 0.0 |

## C2H5NOS (±0.6 kJ/mol)

| isomer | ΔH relative to the lowest isomer listed (kJ/mol) |
| --- | --- |
| O[C@@H]1N[C@@H]1S | 7.4 |
| O[C@@H]1N[C@H]1S | 0.0 |

## C8H17NOSi (±0.9 kJ/mol)

| isomer | ΔH relative to the lowest isomer listed (kJ/mol) |
| --- | --- |
| C=C(N)CO/C=C\[Si](C)(C)C | 3.2 |
| C=C(N)CO/C=C/[Si](C)(C)C | 0.0 |

## C15H20FN (±3 kJ/mol)

| isomer | ΔH relative to the lowest isomer listed (kJ/mol) |
| --- | --- |
| C=C[C@H](C[C@H](C=C)N(C)C)c1ccc(F)cc1 | 100.5 |
| F[C@@H]1CCCNC[C@H](/C=C/c2ccccc2)C1 | 0.0 |

## C11H18O3Si (±1 kJ/mol)

| isomer | ΔH relative to the lowest isomer listed (kJ/mol) |
| --- | --- |
| C#C[C@@H]1CCO[C@H](C(=O)O[Si](C)(C)C)C1 | 1.2 |
| C#C[C@@H]1CCO[C@@H](C(=O)O[Si](C)(C)C)C1 | 0.0 |

## C4H7BrN2O2 (±1.7 kJ/mol)

| isomer | ΔH relative to the lowest isomer listed (kJ/mol) |
| --- | --- |
| O=[N+]([O-])[C@@H]1CCN(Br)C1 | 374.2 |
| O=[N+]([O-])N1CC[C@@H](Br)C1 | 333.8 |
| CC(=O)CNC(=O)NBr | 47.0 |
| N[C@@H](C=O)C(=O)NCBr | 8.6 |
| N[C@@H](Br)C(=O)NCC=O | 5.9 |
| N=C(CC(N)=O)OCBr | 0.0 |